Binding of pairs of molecules (computed, gas phase, best geometry found, against the relaxed molecules far apart, from a machine-learned potential, ±0.1 kcal/mol):

pair                        interaction energy (kcal/mol)  closest contact
C[N+](=O)[O-] with NC(N)=O  -8.7                           O···H 2.09 Å

15
C[N+](=O)[O-] and NC(N)=O, interaction energy -8.7 kcal/mol
C 0.9915 0.5323 -2.3248
N -0.3896 0.6257 -1.8006
O -0.7041 1.6664 -1.2328
O -1.1158 -0.3430 -1.9226
H 1.5841 0.1703 -1.4897
H 1.2978 1.5273 -2.6216
H 0.9879 -0.1737 -3.1452
N -1.0251 0.4024 1.5121
C 0.0259 -0.4728 1.4664
N 0.0095 -1.4380 2.4502
O 0.9110 -0.4145 0.6299
H -1.1378 0.9682 0.6848
H -1.8778 0.0814 1.9334
H 0.8831 -1.9248 2.5428
H -0.4408 -1.2072 3.3176